# Computed bonds broken and formed (gas phase, 298.15 K, bond dissociation enthalpies in kJ/mol, ±2 kJ/mol)

CC(C)(C)CCCC#N + BrBr → Br + CC(C)(C)CC(Br)CC#N; broken H-C in CC(C)(C)CCCC#N 418.1, Br-Br in BrBr 192.5; formed H-Br in Br 364.7, C-Br in CC(C)(C)CC(Br)CC#N 288.4; ΔH 610.6 - 653.1 = -42.5 kJ/mol

COC(=O)C=CCCO + CCl → CC=CCCO + COC(=O)Cl; broken C-C in COC(=O)C=CCCO 444.6, C-Cl in CCl 349.7; formed C-C in CC=CCCO 426.2, C-Cl in COC(=O)Cl 359.7; ΔH 794.3 - 785.9 = 8.4 kJ/mol

CCC(=O)C1CCCS1 + ClCl → O=C(CCCl)C1CCCS1 + Cl; broken C-H in CCC(=O)C1CCCS1 425.5, Cl-Cl in ClCl 242.0; formed C-Cl in O=C(CCCl)C1CCCS1 353.2, H-Cl in Cl 431.1; ΔH 667.5 - 784.3 = -116.8 kJ/mol

C=C(O)CCC + N → CCN + C=C(C)O; broken C-C in C=C(O)CCC 321.7, N-H in N 448.6; formed C-N in CCN 356.1, C-H in C=C(C)O 377.5; ΔH 770.3 - 733.6 = 36.7 kJ/mol